**Bonds broken and formed (calculated, gas phase, 298.15 K, bond dissociation enthalpies in kJ/mol, machine-learned potential, ±3 kJ/mol)**

COc1ccc(CC(C#N)C(=O)O)cc1 + hydrogen peroxide, OO -> COc1ccc(O)cc1 + N#CC(CO)C(=O)O; broken C-C in COc1ccc(CC(C#N)C(=O)O)cc1 444.7, O-O in hydrogen peroxide, OO 209.5; formed C-O in COc1ccc(O)cc1 463.5, C-O in N#CC(CO)C(=O)O 408.0; ΔH 654.2 - 871.5 = -217.3 kJ/mol